Tautomeric equilibria (computed, isolated molecules, 298.15 K, ±2 kJ/mol):

tautomer A,tautomer B,ΔH (A to B) (kJ/mol),ΔG (A to B) (kJ/mol)
CC(COc1ccccc1)OC(=O)CBr,CC(COc1ccccc1)OC(O)=CBr,99.2,98.1
CC(C(=O)O)c1ccccc1,CC(=C(O)O)c1ccccc1,91.1,89.7
CC(C)c1cccc(C(C)C)n1,CC(C)=C1C=CC=C(C(C)C)N1,97.0,90.8
O=S(=O)(NCS)c1cccc(O)c1,O=C1C=CC=C(S(=O)(=O)NCS)C1,68.5,67.0
CS(=O)(=O)c1ccc(S)[nH]1,CS(=O)(=O)C1=NC(S)=CC1,70.1,66.4
CS(=O)(=O)c1ccc(S)[nH]1,CS(=O)(=O)C1=CCC(=S)N1,35.2,36.1
CS(=O)(=O)c1ccc(S)[nH]1,CS(=O)(=O)C1=CCC(S)=N1,58.4,58.5
CS(=O)(=O)c1ccc(S)[nH]1,CS(=O)(=O)C1=NC(=S)CC1,61.8,60.5
O=C(CB(O)O)OCc1ccc(Cl)cc1,OB(O)C=C(O)OCc1ccc(Cl)cc1,81.5,83.4